Conformers of NC(=O)CC(=O)Nc1cccc(O)c1 (calculated, gas phase, atoms numbered as in the SMILES, hydrogens last, machine-learned potential, ±0.4 kJ/mol):

conformer: shape | energy above the lowest (kJ/mol)
1: H15-N1-C2-O3 1°; N1-C2-C4-C5 132°; C2-C4-C5-O6 -147°; C4-C5-N7-C8 179°; C5-N7-C8-C9 175°; hydrogen bond N7-H···O3 1.91 Å | 0.0
2: H15-N1-C2-O3 2°; N1-C2-C4-C5 129°; C2-C4-C5-O6 -145°; C4-C5-N7-C8 180°; C5-N7-C8-C9 174°; hydrogen bond N7-H···O3 1.92 Å | 3.8
3: H15-N1-C2-O3 -178°; N1-C2-C4-C5 -129°; C2-C4-C5-O6 146°; C4-C5-N7-C8 -179°; C5-N7-C8-C9 6°; hydrogen bond N7-H···O3 1.92 Å | 3.8
4: H15-N1-C2-O3 2°; N1-C2-C4-C5 130°; C2-C4-C5-O6 -145°; C4-C5-N7-C8 179°; C5-N7-C8-C9 -4°; hydrogen bond N7-H···O3 1.91 Å | 4.6